Calculated effects of one substituent (gas phase, 298.15 K, from a machine-learned potential, ±0.5 kcal/mol)

Bond dissociation enthalpy

substituent: molecule, product, bond dissociation enthalpy (kcal/mol)
phenoxy: CC(=O)CCPOc1ccccc1, CC(=O)CC[P]Oc1ccccc1 + [H], 76.6
4-methylphenyl: CC(=O)CCPc1ccc(C)cc1, CC(=O)CC[P]c1ccc(C)cc1 + [H], 78.0
cyano: CC(=O)CCPC#N, CC(=O)CC[P]C#N + [H], 78.6
formyl: CC(=O)CCPC=O, CC(=O)CC[P]C=O + [H], 80.4
H: CC(=O)CCP, CC(=O)CC[PH] + [H], 81.8

chloro: O=C(NCCl)c1cccc(Cl)c1, O=[C]c1cccc(Cl)c1 + [NH]CCl, 95.6
methylthio: CSCNC(=O)c1cccc(Cl)c1, CSC[NH] + O=[C]c1cccc(Cl)c1, 96.9
vinyl: C=CCNC(=O)c1cccc(Cl)c1, C=CC[NH] + O=[C]c1cccc(Cl)c1, 97.0
amino: NCNC(=O)c1cccc(Cl)c1, [NH]CN + O=[C]c1cccc(Cl)c1, 97.0
phenyl: O=C(NCc1ccccc1)c1cccc(Cl)c1, O=[C]c1cccc(Cl)c1 + [NH]Cc1ccccc1, 97.3

Deprotonation enthalpy

substituent: molecule, product, deprotonation enthalpy (kcal/mol)
nitro: O=CCC(=O)NC[N+](=O)[O-], O=C[CH-]C(=O)NC[N+](=O)[O-], 326.1
carbamoyl: NC(=O)CNC(=O)CC=O, NC(=O)CNC(=O)[CH-]C=O, 327.9
fluoro: O=CCC(=O)NCF, O=C[CH-]C(=O)NCF, 330.8
acetoxy: CC(=O)OCNC(=O)CC=O, CC(=O)OCNC(=O)[CH-]C=O, 331.7
dimethylamino: CN(C)CNC(=O)CC=O, CN(C)CNC(=O)[CH-]C=O, 335.0